Conformers (computed, isolated molecules, atoms numbered as in the SMILES, hydrogens last, ±0.4 kJ/mol):

N[C@@H]1CCC[C@@](NO)(NC(=O)[C@@H]2N[C@H]2Br)C1

conformer,shape,relative energy (kJ/mol)
1,H17-N1-C2-C3 -178°; C5-C6-N7-O8 69°; C6-N7-O8-H27 -127°; C5-C6-N9-C10 -169°; C6-N9-C10-O11 -15°; N1 on C2 equatorial; N7 on C6 equatorial; N9 on C6 axial; hydrogen bond N7-H···O11 2.24 Å; hydrogen bond N9-H···N13 2.17 Å,0.0
2,H17-N1-C2-C3 65°; C5-C6-N7-O8 68°; C6-N7-O8-H27 -126°; C5-C6-N9-C10 -173°; C6-N9-C10-O11 -8°; N1 on C2 equatorial; N7 on C6 equatorial; N9 on C6 axial; hydrogen bond N7-H···O11 2.25 Å,1.8
3,H17-N1-C2-C3 78°; C5-C6-N7-O8 177°; C6-N7-O8-H27 -58°; C5-C6-N9-C10 -65°; C6-N9-C10-O11 -6°; N1 on C2 axial; N7 on C6 axial; N9 on C6 equatorial; hydrogen bond N7-H···O11 2.20 Å; hydrogen bond N9-H···N13 2.20 Å,13.3
4,H17-N1-C2-C3 -169°; C5-C6-N7-O8 -45°; C6-N7-O8-H27 -58°; C5-C6-N9-C10 63°; C6-N9-C10-O11 8°; N1 on C2 axial; N7 on C6 axial; N9 on C6 equatorial; hydrogen bond O8-H···N1 1.83 Å; hydrogen bond N13-H···O11 2.28 Å,17.1
5,H17-N1-C2-C3 64°; C5-C6-N7-O8 68°; C6-N7-O8-H27 -126°; C5-C6-N9-C10 -35°; C6-N9-C10-O11 168°; N1 on C2 equatorial; N7 on C6 equatorial; N9 on C6 axial; hydrogen bond N13-H···O11 2.22 Å,26.1

N[C@@H]1CCC[C@@](NO)(NC(=O)[C@H]2N[C@@H]2Br)C1

conformer,shape,relative energy (kJ/mol)
1,H17-N1-C2-C3 -56°; C5-C6-N7-O8 42°; C6-N7-O8-H27 134°; C5-C6-N9-C10 62°; C6-N9-C10-O11 -4°; N1 on C2 axial; N7 on C6 axial; N9 on C6 equatorial; hydrogen bond N7-H···N1 2.08 Å; hydrogen bond N13-H···O11 2.28 Å,0.0
2,H17-N1-C2-C3 -75°; C5-C6-N7-O8 -178°; C6-N7-O8-H27 95°; C5-C6-N9-C10 61°; C6-N9-C10-O11 -9°; N1 on C2 axial; N7 on C6 axial; N9 on C6 equatorial; hydrogen bond O8-H···N1 2.24 Å; hydrogen bond N9-H···N13 2.21 Å,0.3
3,H17-N1-C2-C3 79°; C5-C6-N7-O8 67°; C6-N7-O8-H27 -128°; C5-C6-N9-C10 -169°; C6-N9-C10-O11 -10°; N1 on C2 axial; N7 on C6 axial; N9 on C6 equatorial; hydrogen bond N7-H···O11 2.17 Å; hydrogen bond N13-H···O11 2.28 Å,1.3
4,H17-N1-C2-C3 -172°; C5-C6-N7-O8 -166°; C6-N7-O8-H27 -53°; C5-C6-N9-C10 -169°; C6-N9-C10-O11 8°; N1 on C2 axial; N7 on C6 axial; N9 on C6 equatorial; hydrogen bond O8-H···O11 1.74 Å,10.9
5,H17-N1-C2-C3 77°; C5-C6-N7-O8 177°; C6-N7-O8-H27 -57°; C5-C6-N9-C10 -64°; C6-N9-C10-O11 -7°; N1 on C2 axial; N7 on C6 axial; N9 on C6 equatorial; hydrogen bond N7-H···O11 2.21 Å; hydrogen bond N9-H···N13 2.20 Å,11.4